Calculated tautomers (gas phase, 298.15 K, ±0.018 to 0.04 eV)

tautomer A,tautomer B,ΔH (A to B) (eV),ΔG (A to B) (eV)
Cc1nnn(B(O)O)c1O,CC1N=NN(B(O)O)C1=O,0.067,0.095
Cc1nnn(B(O)O)c1O,Cc1n[nH]n(B(O)O)c1=O,-0.057,-0.035
Cc1nnn(C=NO)c1N,Cc1n[nH]n(CN=O)c1=N,1.461,1.487
Cc1nnn(C=NO)c1N,Cc1nnn(CN=O)c1N,0.736,0.723
Cc1nnn(C=NO)c1N,Cc1n[nH]n(C=NO)c1=N,0.735,0.771
Cc1nnoc1C(=O)c1cccc2[nH]nnc12,Cc1nnoc1C(=O)c1cccc2nn[nH]c12,-0.248,-0.230
Cc1nnoc1C(=O)c1cccc2[nH]nnc12,C=C1N=NOC1C(=O)c1cccc2[nH]nnc12,0.829,0.862
Cc1nnoc1C(=O)c1cccc2[nH]nnc12,C=C1N=NOC1C(=O)c1cccc2nn[nH]c12,0.650,0.693
Cc1nnoc1C(=O)c1cccc2[nH]nnc12,C=C1N=NOC1C(O)=c1cccc2c1=NN=N2,1.792,1.833
Cc1nonc1NB(O)O,Cc1no[nH]c1=NB(O)O,1.160,1.143
Cc1nsc(CCO)n1,CC1=NSC(=CCO)N1,0.839,0.824
Cc1nsc(CCO)n1,CC1=NC(=CCO)SN1,1.201,1.149
Cc1nsc2cc(C(=O)Nc3nnno3)c(OCC(C)C)nc12,Cc1nsc2cc(C(=O)N=c3nn[nH]o3)c(OCC(C)C)nc12,1.545,1.563
Cc1nsc2cc(C(=O)Nc3nnno3)c(OCC(C)C)nc12,Cc1nsc2cc(C(O)=Nc3nnno3)c(OCC(C)C)nc12,0.297,0.325
Cc1nsc2cc(C(=O)Nc3nnno3)c(OCC(C)C)nc12,Cc1nsc2cc(C(=O)N=c3[nH]nno3)c(OCC(C)C)nc12,0.389,0.412
Cc1onc(F)c1CC1CCC1CC(=O)c1cnn[nH]1,Cc1onc(F)c1CC1CCC1C=C(O)c1cnn[nH]1,0.533,0.507
Cc1onc(F)c1CC1CCC1CC(=O)c1cnn[nH]1,Cc1onc(F)c1CC1CCC1CC(=O)C1C=NN=N1,1.230,1.218
Cc1onc(F)c1CC1CCC1CC(=O)c1cnn[nH]1,Cc1onc(F)c1CC1CCC1C=C(O)C1C=NN=N1,1.652,1.613
Cc1onc(F)c1CC1CCC1CC(=O)c1cnn[nH]1,Cc1onc(F)c1CC1CCC1C=C(O)c1c[nH]nn1,0.455,0.444
Cc1sc(Cc2ncc(Cl)s2)c(S(=O)(=O)CN(C)C)c1[Si](C)(C)C,Cc1sc(C=C2NC=C(Cl)S2)c(S(=O)(=O)CN(C)C)c1[Si](C)(C)C,0.625,0.592
Cc1sc(OC(=O)c2cnc(CO)c(O)c2)cc1C(F)(F)F,Cc1sc(OC(=O)C2=CC(=O)C(CO)N=C2)cc1C(F)(F)F,1.070,1.056
Cc1sc2c(c1N[Si](C)(C)C)SC(C(=O)O)CC2,Cc1sc2c(c1N[Si](C)(C)C)SC(=C(O)O)CC2,0.836,0.818
Cc1scnc1C=NO,Cc1scnc1CN=O,0.768,0.744
Cc1snc(NC(F)F)c1Br,Cc1s[nH]c(=NC(F)F)c1Br,0.958,0.963